# Computed proton affinities (isolated molecules, 298.15 K, from a machine-learned potential, ±2 kJ/mol)

## Brc1ccncc1Cc1ccccc1

ion formed	atom	proton affinity (kJ/mol)
Brc1cc[nH+]cc1Cc1ccccc1	N	945

## CSc1cccc(CCC2CC2)c1

ion formed	atom	proton affinity (kJ/mol)
C[SH+]c1cccc(CCC2CC2)c1	S	854

## ON1CCOC(C2CC2)C1

ion formed	atom	proton affinity (kJ/mol)
O[NH+]1CCOC(C2CC2)C1	N	902
ON1CC[OH+]C(C2CC2)C1	O	843

## CN(C)c1cncnc1

ion formed	atom	proton affinity (kJ/mol)
CN(C)c1cnc[nH+]c1	N	938
C[NH+](C)c1cncnc1	N	888

## CN(C)C1COC(C(=O)N=[N+]=[N-])C1

ion formed	atom	proton affinity (kJ/mol)
C[NH+](C)C1COC(C(=O)N=[N+]=[N-])C1	N	986
CN(C)C1COC(C(=[OH+])N=[N+]=[N-])C1	O	860
CN(C)C1C[OH+]C(C(=O)N=[N+]=[N-])C1	O	850